Computed deprotonation enthalpies (isolated molecules, 298.15 K, from a machine-learned potential, ±0.02 eV):

COC(CN)C(OC(=O)c1nnnn1C(N)=O)C(C)N

ion formed	atom	deprotonation enthalpy (eV)
COC(CN)C(OC(=O)c1nnnn1C([NH-])=O)C(C)N	N	14.263
COC(C[NH-])C(OC(=O)c1nnnn1C(N)=O)C(C)N	N	16.347
COC(CN)C(OC(=O)c1nnnn1C(N)=O)C(C)[NH-]	N	16.413

COC(CO)c1ccncc1

ion formed	atom	deprotonation enthalpy (eV)
COC(C[O-])c1ccncc1	O	15.883

COC(CS)Cc1ccns1

ion formed	atom	deprotonation enthalpy (eV)
COC(C[S-])Cc1ccns1	S	14.860